Geometry (calculated, gas phase, Å, at the energy minimum)

30
C10H17NO2
H -0.4536 -4.2224 0.2189
O -1.7818 1.8698 -1.3408
H -1.9904 0.0736 1.8694
H -0.1623 -0.5426 -1.2287
H 0.4828 -2.9698 -1.6610
H 2.2518 -1.5145 0.3654
H -2.1876 -0.0551 0.1126
H 2.2293 -1.2577 -1.3785
H 2.2185 1.5411 -1.1413
H -1.8007 3.9117 0.9896
C -1.3064 2.2920 -0.3068
H -0.2648 4.0771 0.1466
H 0.5826 -3.3516 1.3627
C 0.7382 0.8714 0.0899
H -0.4581 1.8902 1.6106
H 0.7283 1.6834 -1.7812
C -0.6372 1.3515 0.6808
H 1.7988 -3.6865 -0.7354
C -0.4386 -1.0446 0.8034
C 0.4572 -0.5668 -0.3236
C -1.4634 0.0668 0.9180
C -1.2999 3.7540 0.0334
C 0.0392 -3.2722 0.4116
H -1.7905 4.3272 -0.7469
C 1.6096 -1.5296 -0.5219
C 1.0147 -2.9280 -0.7083
N 1.2602 1.7791 -0.9238
H 0.1620 -1.1033 1.7270
H 1.4623 0.8665 0.9085
O -1.0000 -2.3109 0.5498
SMILES: CC(=O)[C@H]1C[C@H]2OCCC[C@@H]2[C@H]1N

30
C10H17NO2
C -0.3218 0.1273 -1.0589
O 0.9478 -0.3396 2.3665
H -0.6968 -0.6011 -1.7807
H 2.8111 0.4905 2.0719
C 2.0489 -0.7860 -0.3093
H -3.8779 1.5353 -1.6619
H -1.4421 1.2302 1.9512
N 0.2661 1.2117 -1.8389
H 3.7663 -1.4203 0.8646
H 2.3055 -2.3667 1.1342
O -3.3045 -0.8686 -0.0102
H 2.2112 -1.4570 -1.1552
H 0.1162 -1.5446 0.1931
C -1.1184 0.4296 1.2897
H -2.5958 0.8129 -2.6163
H -1.5619 1.7570 -0.3889
C 0.5749 -0.5734 -0.0273
H 2.7244 -0.9556 3.0918
H 2.5213 0.1699 -0.5545
H 0.6673 1.9138 -1.2287
C 2.3478 -0.4997 2.1791
C -3.3801 0.5918 -1.8924
C 2.6814 -1.3559 0.9635
C -1.4935 0.6884 -0.1758
C 0.3840 0.2641 1.2260
H 1.0202 0.8621 -2.4171
H -1.5697 -0.5035 1.6272
C -2.7914 0.0447 -0.6178
H -4.1063 -0.1035 -2.3018
H 0.8658 1.2464 1.0771
SMILES: CC(=O)[C@H]1C[C@H]2OCCC[C@@H]2[C@@H]1N

41
C14H20N2O4Si
H 0.8607 -1.3450 3.2984
Si 0.2236 0.3938 -1.6540
H 1.6049 2.3096 -0.9076
H -2.3233 -0.8286 -1.2268
C -1.4421 -2.2353 0.1271
C -2.0286 -3.5107 -0.0946
H 2.4702 -1.4608 2.5358
H -0.3611 -1.8024 -2.6572
C -0.7730 0.2218 -0.0638
C 1.2108 0.3483 1.9734
N -1.5167 2.5168 -2.1469
H -1.7326 0.7563 -3.2194
C 1.4454 -1.1259 2.4078
H 2.2130 1.6246 -2.4116
C 0.8950 1.3871 3.0160
H 1.2587 -1.8413 -1.9746
H 0.9785 -1.0332 -3.5130
C 0.5518 -1.2211 -2.5259
H -0.3282 1.7657 -3.6724
O 0.6518 1.0816 4.1628
H 1.8628 3.1385 2.2866
H -0.7769 -0.3408 1.9777
C -0.0236 -0.1955 1.1925
O -2.6690 2.4060 -1.7533
H 0.2584 2.8900 1.6198
N -1.2885 -4.4890 0.3634
H 1.9915 0.6995 1.2976
H 2.5443 0.8074 -0.8887
H -1.2631 1.1882 0.0983
H 0.4387 3.4583 3.3024
O -0.1560 -3.8779 0.9147
H 1.4642 -1.4798 0.2972
C 0.8507 2.8133 2.5329
C -0.9134 1.3651 -2.8477
C -0.2849 -2.5533 0.7703
C 1.7912 1.3748 -1.4367
O -0.8002 3.4892 -1.9440
C -1.9087 -0.8429 -0.2157
C 0.7210 -1.5263 1.1007
H -2.9646 -3.7586 -0.5689
H -2.7329 -0.5674 0.4471
SMILES: CC(=O)[C@H]1C[C@H]2c3oncc3C[C@H]([Si](C)(C)C[N+](=O)[O-])[C@@H]21

32
C11H16N2O3
C 2.4952 1.8712 2.4117
O -0.6995 1.6893 -1.8888
C 1.5635 0.7139 2.1714
C -0.3235 -0.1867 0.7942
H -4.0552 -1.2429 0.2598
O -2.4730 1.5488 -0.5743
H 2.9557 0.3799 -0.1416
N -3.1569 -0.8195 0.4438
O 1.2863 -0.0810 3.0441
H -0.1389 -1.1810 1.2111
H -1.7883 -2.2889 -0.2883
H 1.9142 2.7948 2.4037
H 0.8385 1.5823 0.3616
H 0.2498 -2.0067 -1.1542
C -2.1591 -1.2878 -0.5260
C 1.4737 -0.2997 -1.5381
C -0.4174 -1.1381 -2.8972
H 3.2314 1.9512 1.6125
H -1.0279 0.3119 1.4610
H 2.9896 1.7616 3.3714
H -2.9125 0.8426 -0.0391
C -0.9468 -0.3410 -0.6031
H -2.6378 -1.3378 -1.5041
C -1.3572 1.0525 -1.1080
H -2.8941 -1.0698 1.3873
N -0.8431 -1.2905 -3.9615
H 2.1955 -1.1378 0.3179
H 1.3791 0.6739 -2.0110
C 0.9924 0.5796 0.7717
C 0.1027 -0.9894 -1.5342
H 2.1591 -0.9018 -2.1349
C 2.0045 -0.1528 -0.1190
SMILES: CC(=O)[C@H]1CC[C@H](C#N)[C@](CN)(C(=O)O)C1

32
C11H16N2O3
H 3.2795 -1.8940 -1.0796
H 2.5638 0.6262 -0.4779
C 1.0457 -0.0117 -1.8350
C -0.4143 -0.4361 -1.8395
H 1.7227 -2.7045 -1.1089
H -1.1714 1.5701 -1.6529
N -3.7861 -0.1125 -1.2557
O -1.8682 3.0236 0.0230
H 0.1278 -0.4227 2.7047
H 1.6531 -0.7284 -2.3859
C 0.6829 1.1530 0.3673
C -0.8384 0.8683 0.3333
N -0.8369 -0.1268 2.6125
H -1.2422 1.5345 2.5644
C 1.8420 -1.1279 0.3280
C -2.6865 0.2422 -1.2032
C 2.4675 -2.2559 -0.4500
H -1.3947 -0.7023 3.2277
H -0.5366 -1.4085 -1.3559
C -1.4967 2.1844 0.8023
H -0.7737 -0.5494 -2.8618
H 2.8316 -3.0084 0.2417
O -1.5628 2.3632 2.1163
C -1.2674 -0.3128 1.2233
C 1.5656 0.1746 -0.4085
H -0.8921 -1.2470 0.8015
H 0.8311 2.1408 -0.0752
H -2.3558 -0.3686 1.2094
H 1.0158 1.2193 1.4022
C -1.2712 0.6182 -1.1285
O 1.6286 -1.2440 1.5183
H 1.1374 0.9430 -2.3576
SMILES: CC(=O)[C@H]1CC[C@@H](C#N)[C@](CN)(C(=O)O)C1

32
C11H16N2O3
H 1.5750 -3.6734 0.7192
H 3.4398 0.6491 -1.8388
C -0.6614 -0.1271 -2.3045
C -1.6242 -1.1973 -0.3168
H 1.3655 1.0342 0.9135
H -0.5798 -0.0434 2.0107
H -2.8023 0.0040 1.0331
H 2.2427 -1.3264 1.0256
C -1.0388 3.2141 0.9768
H -1.4273 -1.9773 0.4192
H -1.4388 3.0492 -0.0231
N 1.3126 -2.9900 0.0232
C 0.5118 0.7313 0.3052
C -1.1095 1.9645 1.8181
H 0.3758 1.5050 -0.4521
C -0.3893 -1.0739 -1.2155
H -1.5803 4.0122 1.4743
C -1.9467 0.1243 0.3685
C 0.8378 -0.5859 -0.4095
H 1.9898 -3.0362 -0.7280
H 0.5736 -1.6745 1.4348
H 0.0049 3.5099 0.8611
O -1.4687 2.0025 2.9753
H -0.1499 -2.0388 -1.6571
C 1.2829 -1.6595 0.6099
N -0.8784 0.6615 -3.1228
O 2.7230 0.6798 -1.1913
H -2.2250 0.8613 -0.3897
O 2.2978 -1.2686 -2.2001
H -2.4707 -1.5281 -0.9177
C 2.0039 -0.4392 -1.3756
C -0.7460 0.6365 1.1740
SMILES: CC(=O)[C@H]1CC[C@@H](C#N)[C@@](CN)(C(=O)O)C1